Bonds broken and formed, computed (isolated molecules, 298.15 K, bond dissociation enthalpies in kcal/mol, ±0.5 kcal/mol)

CC(=O)CC(O)Br + methane, C -> CC(=O)CC(C)O + hydrogen bromide, Br
Broken: C-Br in CC(=O)CC(O)Br 69.0, C-H in methane, C 104.7
Formed: C-C in CC(=O)CC(C)O 86.9, Br-H in hydrogen bromide, Br 87.2
ΔH = 173.7 - 174.1 = -0.4 kcal/mol

CCN=CCC1CC1 + ammonia, N -> methylamine, CN + CN=CCC1CC1
Broken: C-C in CCN=CCC1CC1 78.7, N-H in ammonia, N 107.2
Formed: C-N in methylamine, CN 84.2, C-H in CN=CCC1CC1 89.0
ΔH = 185.9 - 173.2 = 12.7 kcal/mol